Bonds broken and formed, calculated (gas phase, 298.15 K, bond dissociation enthalpies in kJ/mol, ±2 kJ/mol)

CCC1CNC(NO)C1 + [H][H] → CC + ONC1CCCN1
Broken: C-C in CCC1CNC(NO)C1 360.3, H-H in [H][H] 435.4
Formed: C-H in CC 422.8, C-H in ONC1CCCN1 406.6
ΔH = 795.7 - 829.4 = -33.7 kJ/mol

O=C=C(CF)CB(O)O + CCl → CB(O)O + O=C=C(CF)CCl
Broken: B-C in O=C=C(CF)CB(O)O 400.7, C-Cl in CCl 349.7
Formed: B-C in CB(O)O 440.7, C-Cl in O=C=C(CF)CCl 310.8
ΔH = 750.4 - 751.5 = -1.1 kJ/mol